Reaction enthalpies from bond strengths, computed (isolated molecules, 298.15 K, bond dissociation enthalpies in kcal/mol, from a machine-learned potential, ±0.5 kcal/mol)

COc1cnoc1Cl + hydrogen, [H][H] -> COc1cnoc1 + hydrogen chloride, Cl; broken C-Cl in COc1cnoc1Cl 98.5, H-H in hydrogen, [H][H] 104.1; formed C-H in COc1cnoc1 119.6, Cl-H in hydrogen chloride, Cl 103.0; ΔH 202.6 - 222.6 = -20.0 kcal/mol

COc1cnsc1F + hydrogen chloride, Cl -> Fc1sncc1OCCl + hydrogen, [H][H]; broken C-H in COc1cnsc1F 98.3, Cl-H in hydrogen chloride, Cl 103.0; formed C-Cl in Fc1sncc1OCCl 82.7, H-H in hydrogen, [H][H] 104.1; ΔH 201.3 - 186.8 = 14.5 kcal/mol

COc1cnsc1N + chloromethane, CCl -> methane, C + Nc1sncc1OCCl; broken H-C in COc1cnsc1N 97.3, C-Cl in chloromethane, CCl 83.6; formed H-C in methane, C 104.7, C-Cl in Nc1sncc1OCCl 82.5; ΔH 180.9 - 187.2 = -6.3 kcal/mol

COc1n[nH]c(OC)n1 + hydrogen sulfide, S -> COc1n[nH]c(S)n1 + methanol, CO; broken C-O in COc1n[nH]c(OC)n1 112.0, S-H in hydrogen sulfide, S 90.9; formed C-S in COc1n[nH]c(S)n1 93.1, O-H in methanol, CO 104.7; ΔH 202.9 - 197.8 = 5.1 kcal/mol